**Deprotonation enthalpies, calculated (isolated molecules, 298.15 K, ±2 kJ/mol)**

**NC(=O)C1CCC1**

ion formed: atom, deprotonation enthalpy (kJ/mol)
[NH-]C(=O)C1CCC1: N, 1506
NC(=O)[C-]1CCC1: C, 1581

**COc1ccccc1O**

COc1ccccc1[O-]: O, 1465

**CON1CCN(N)CC1**

CON1CCN([NH-])CC1: N, 1625

**NC(N)C(=O)NCO**

NC(N)C(=O)[N-]CO: N, 1460
NC(N)C(=O)NC[O-]: O, 1510
N[C-](N)C(=O)NCO: C, 1551